Tautomers (computed, isolated molecules, 298.15 K, ±2 kJ/mol)

| tautomer A | tautomer B | ΔH (A to B) (kJ/mol) | ΔG (A to B) (kJ/mol) | B at equilibrium (%) |
| --- | --- | --- | --- | --- |
| CC(=O)c1ccc2ccc([N+](=O)[O-])nc2c1 | C=C(O)c1ccc2ccc([N+](=O)[O-])nc2c1 | 51 | 52 | <1 |
| CC(=O)Nc1cccc(CCCl)c1 | CC(O)=Nc1cccc(CCCl)c1 | 40 | 45 | <1 |
| CC(=O)Nc1cccc(CCCl)c1 | C=C(O)Nc1cccc(CCCl)c1 | 101 | 104 | <1 |
| CN(C)CNC(=O)CP(=O)(O)O | CN(C)CN=C(O)CP(=O)(O)O | 36 | 39 | <1 |
| CN(C)CNC(=O)CP(=O)(O)O | CN(C)CNC(O)=CP(=O)(O)O | 60 | 58 | <1 |
| C[Si](C)(C)C=CC=CN | C[Si](C)(C)C=CCC=N | 15 | 14 | <1 |
| CC(=O)c1cccnc1C(C)C | C=C(O)C1C=CC=NC1=C(C)C | 159 | 156 | <1 |
| CC(=O)c1cccnc1C(C)C | CC(=O)C1C=CC=NC1=C(C)C | 108 | 103 | <1 |
| CC(=O)c1cccnc1C(C)C | CC(O)=c1cccnc1=C(C)C | 112 | 113 | <1 |
| CC(=O)c1cccnc1C(C)C | C=C(O)c1cccnc1C(C)C | 45 | 46 | <1 |
| CS(=O)(=O)COC(=O)NCC(N)=O | CS(=O)(=O)COC(O)=NC=C(N)O | 164 | 164 | <1 |
| CS(=O)(=O)COC(=O)NCC(N)=O | CS(=O)(=O)COC(O)=NCC(N)=O | 78 | 78 | <1 |
| CS(=O)(=O)COC(=O)NCC(N)=O | CS(=O)(=O)COC(=O)NC=C(N)O | 95 | 95 | <1 |
| CS(=O)(=O)COC(=O)NCC(N)=O | CS(=O)(=O)COC(=O)NCC(=N)O | 55 | 55 | <1 |
| NC(=O)C1CCCC(CO)N1 | N=C(O)C1CCCC(CO)N1 | 51 | 54 | <1 |
| NC(=O)C1CCCC(CO)N1 | NC(O)=C1CCCC(CO)N1 | 94 | 94 | <1 |
| CCCCC(C)C(N)=O | CCCCC(C)C(=N)O | 50 | 54 | <1 |
| CCCCC(C)C(N)=O | CCCCC(C)=C(N)O | 101 | 103 | <1 |